Conformers, computed (gas phase, atoms numbered as in the SMILES, hydrogens last, machine-learned potential, ±0.1 kcal/mol):

NC(=O)c1nc([C@H](O)OCB(O)O)ns1

conformer: shape, energy above the lowest (kcal/mol)
1: H16-N1-C2-O3 -179°; N1-C2-C4-N5 -1°; N5-C6-C7-O8 -158°; C6-C7-O8-H19 -38°; C6-C7-O9-C10 -169°; hydrogen bond O12-H···O9 2.18 Å, 0.00
2: H16-N1-C2-O3 -179°; N1-C2-C4-N5 1°; N5-C6-C7-O8 43°; C6-C7-O8-H19 -47°; C6-C7-O9-C10 -170°; hydrogen bond O12-H···O9 2.17 Å, 0.37
3: H16-N1-C2-O3 -178°; N1-C2-C4-N5 0°; N5-C6-C7-O8 -76°; C6-C7-O8-H19 150°; C6-C7-O9-C10 -175°; hydrogen bond O13-H···O9 2.14 Å, 4.43
4: H16-N1-C2-O3 -2°; N1-C2-C4-N5 0°; N5-C6-C7-O8 -142°; C6-C7-O8-H19 -43°; C6-C7-O9-C10 -68°; hydrogen bond O12-H···O9 2.15 Å, 5.17
5: H16-N1-C2-O3 -1°; N1-C2-C4-N5 3°; N5-C6-C7-O8 47°; C6-C7-O8-H19 -50°; C6-C7-O9-C10 -169°, 7.13

NC(=O)c1nc(C=O)ccc1O

1: H13-N1-C2-O3 180°; N1-C2-C4-N5 0°; N5-C6-C7-O8 -179°; C10-C11-O12-H18 -180°; hydrogen bond O12-H···O3 1.69 Å, 0.00
2: H13-N1-C2-O3 0°; N1-C2-C4-N5 0°; N5-C6-C7-O8 0°; C10-C11-O12-H18 -180°; hydrogen bond O12-H···O3 1.69 Å, 2.98

NC(=O)c1nc(CO)n[nH]1

1: H11-N1-C2-O3 -1°; N1-C2-C4-N5 0°; N5-C6-C7-O8 -44°; C6-C7-O8-H15 45°, 0.00
2: H11-N1-C2-O3 0°; N1-C2-C4-N5 0°; N5-C6-C7-O8 176°; C6-C7-O8-H15 7°; hydrogen bond O8-H···N9 2.13 Å, 0.04
3: H11-N1-C2-O3 -178°; N1-C2-C4-N5 1°; N5-C6-C7-O8 -74°; C6-C7-O8-H15 177°, 1.99

NC(=O)c1nc(CO[C@]2(CCO)CC[C@@H]3NCNC[C@H]3SC2)n[nH]1

1: H25-N1-C2-O3 -176°; N1-C2-C4-N5 3°; N5-C6-C7-O8 -27°; C6-C7-O8-C9 156°; C7-O8-C9-C10 -171°; C14 on C15 equatorial; S21 on C20 equatorial; hydrogen bond O12-H···N5 2.08 Å; hydrogen bond O12-H···O8 2.09 Å, 0.00
2: H25-N1-C2-O3 180°; N1-C2-C4-N5 0°; N5-C6-C7-O8 138°; C6-C7-O8-C9 163°; C7-O8-C9-C10 -72°; C14 on C15 equatorial; S21 on C20 equatorial; hydrogen bond O12-H···N23 2.07 Å, 1.49
3: H25-N1-C2-O3 2°; N1-C2-C4-N5 0°; N5-C6-C7-O8 57°; C6-C7-O8-C9 -163°; C7-O8-C9-C10 -78°; C14 on C15 equatorial; S21 on C20 equatorial; hydrogen bond N1-H···N18 2.14 Å, 2.80
4: H25-N1-C2-O3 180°; N1-C2-C4-N5 -1°; N5-C6-C7-O8 -120°; C6-C7-O8-C9 -171°; C7-O8-C9-C10 -63°; C14 on C15 equatorial; S21 on C20 equatorial, 5.95
5: H25-N1-C2-O3 -180°; N1-C2-C4-N5 1°; N5-C6-C7-O8 -77°; C6-C7-O8-C9 -170°; C7-O8-C9-C10 -59°; C14 on C15 equatorial; S21 on C20 equatorial, 6.34

NC(=O)c1nc(CO[C@]2(CCO)CC[C@@H]3NCNC[C@@H]3SC2)n[nH]1

1: H25-N1-C2-O3 -179°; N1-C2-C4-N5 2°; N5-C6-C7-O8 -77°; C6-C7-O8-C9 -161°; C7-O8-C9-C10 72°; C14 on C15 equatorial; S21 on C20 axial; hydrogen bond O12-H···O8 2.27 Å, 0.00
2: H25-N1-C2-O3 -180°; N1-C2-C4-N5 0°; N5-C6-C7-O8 73°; C6-C7-O8-C9 -162°; C7-O8-C9-C10 66°; C14 on C15 equatorial; S21 on C20 axial, 0.61
3: H25-N1-C2-O3 179°; N1-C2-C4-N5 1°; N5-C6-C7-O8 138°; C6-C7-O8-C9 151°; C7-O8-C9-C10 52°; C14 on C15 equatorial; S21 on C20 axial, 1.67
4: H25-N1-C2-O3 -180°; N1-C2-C4-N5 -1°; N5-C6-C7-O8 -119°; C6-C7-O8-C9 75°; C7-O8-C9-C10 49°; C14 on C15 equatorial; S21 on C20 axial, 2.08
5: H25-N1-C2-O3 -2°; N1-C2-C4-N5 2°; N5-C6-C7-O8 -38°; C6-C7-O8-C9 128°; C7-O8-C9-C10 -70°; hydrogen bond O12-H···N5 1.82 Å, 2.14

NC(=O)c1nc(Cc2cccc3nc(F)cnc23)cs1

1: H21-N1-C2-O3 -1°; N1-C2-C4-N5 0°; N5-C6-C7-C8 -75°; C6-C7-C8-C9 96°, 0.00
2: H21-N1-C2-O3 -179°; N1-C2-C4-N5 0°; N5-C6-C7-C8 -78°; C6-C7-C8-C9 97°, 0.01
3: H21-N1-C2-O3 0°; N1-C2-C4-N5 0°; N5-C6-C7-C8 -79°; C6-C7-C8-C9 95°, 0.01
4: H21-N1-C2-O3 1°; N1-C2-C4-N5 1°; N5-C6-C7-C8 -170°; C6-C7-C8-C9 -100°, 0.37